Calculated positions (Å), a molecule relaxed and distorted. Atoms in the order of the SMILES, hydrogens last

O=C/C(O)=C\C(=O)Cc1ccc(F)cc1

Relaxed:
atom x y z
O1 2.664 0.797 -4.190
C2 1.686 0.539 -3.516
C3 1.578 1.173 -2.170
O4 2.605 1.982 -1.887
C5 0.567 1.008 -1.292
C6 -0.615 0.152 -1.497
O7 -0.753 -0.623 -2.426
C8 -1.680 0.270 -0.420
C9 -1.163 -0.272 0.890
C10 -0.832 -1.624 0.996
C11 -0.334 -2.147 2.182
C12 -0.167 -1.295 3.260
F13 0.314 -1.792 4.410
C14 -0.480 0.049 3.193
C15 -0.978 0.554 1.995
H16 0.884 -0.123 -3.844
H17 3.190 1.942 -2.663
H18 0.624 1.559 -0.362
H19 -1.958 1.318 -0.301
H20 -2.549 -0.290 -0.762
H21 -0.964 -2.274 0.140
H22 -0.074 -3.190 2.279
H23 -0.334 0.678 4.058
H24 -1.230 1.604 1.928

0.581 eV higher:
atom x y z
O1 2.652 0.797 -4.216
C2 1.681 0.555 -3.537
C3 1.581 1.194 -2.183
O4 2.591 1.945 -1.914
C5 0.521 1.024 -1.266
C6 -0.629 0.139 -1.452
O7 -0.771 -0.584 -2.439
C8 -1.664 0.263 -0.452
C9 -1.160 -0.272 0.881
C10 -0.851 -1.631 0.971
C11 -0.380 -2.115 2.174
C12 -0.183 -1.280 3.306
F13 0.293 -1.794 4.460
C14 -0.485 0.046 3.177
C15 -0.962 0.571 1.992
H16 0.902 -0.123 -3.825
H17 3.247 1.956 -2.671
H18 0.603 1.525 -0.355
H19 -1.964 1.313 -0.294
H20 -2.559 -0.280 -0.779
H21 -0.976 -2.261 0.149
H22 -0.091 -3.227 2.256
H23 -0.319 0.663 4.071
H24 -1.261 1.599 1.914